# Enthalpies of isomers, computed (isolated molecules, 298.15 K, machine-learned potential, ±1 kJ/mol)

## C13H13ClF2O

{"isomer": "C=C[C@H](OC/C=C/C(F)F)c1ccc(Cl)cc1", "relative_enthalpy_kj_per_mol": 0}
{"isomer": "C=C[C@H](OC/C=C\\C(F)F)c1ccc(Cl)cc1", "relative_enthalpy_kj_per_mol": 8}

## C7H16N2O2

{"isomer": "CO/C(CCN)=N/CCCO", "relative_enthalpy_kj_per_mol": 0}
{"isomer": "CO/C(CCN)=N\\CCCO", "relative_enthalpy_kj_per_mol": 28}